**Electron affinities of radicals, computed (gas phase, 298.15 K, from a machine-learned potential, ±0.4 kcal/mol)**

| radical | anion | electron affinity (kcal/mol) |
| --- | --- | --- |
| CSC1(C(C)C)[N]C1C | CSC1(C(C)C)[N-]C1C | 38.4 |
| CSC1(C[NH])CS1 | CSC1(C[NH-])CS1 | 30.0 |
| CSC1(N)CC1[S] | CSC1(N)CC1[S-] | 54.7 |